Effects of one substituent, computed (gas phase, 298.15 K, ±0.02 eV)

**Bond dissociation enthalpy**

substituent: molecule | product | bond dissociation enthalpy (eV)
methoxy: CCCCCCOC | CCC[CH]CCOC + [H] | 4.269
amino: CCCCCCN | CCC[CH]CCN + [H] | 4.276
ethyl: CCCCCCCC | CCC[CH]CCCC + [H] | 4.277
formyl: CCCCCCC=O | CCC[CH]CCC=O + [H] | 4.281
carbamoyl: CCCCCCC(N)=O | CCC[CH]CCC(N)=O + [H] | 4.284
hydroxy: CCCCCCO | CCC[CH]CCO + [H] | 4.285
benzyl: CCCCCCCc1ccccc1 | CCC[CH]CCCc1ccccc1 + [H] | 4.285
carboxy: CCCCCCC(=O)O | CCC[CH]CCC(=O)O + [H] | 4.285
acetamido: CCCCCCNC(C)=O | CCC[CH]CCNC(C)=O + [H] | 4.286
H: CCCCCC (hexane) | CC[CH]CCC + [H] | 4.288
phenyl: CCCCCCc1ccccc1 | CCC[CH]CCc1ccccc1 + [H] | 4.289
aminomethyl: CCCCCCCN | CCC[CH]CCCN + [H] | 4.290
tert-butyl: CCCCCCC(C)(C)C | CCC[CH]CCC(C)(C)C + [H] | 4.290
acetyl: CCCCCCC(C)=O | CCC[CH]CCC(C)=O + [H] | 4.291
vinyl: C=CCCCCCC | C=CCC[CH]CCC + [H] | 4.291
mercapto: CCCCCCS | CCC[CH]CCS + [H] | 4.293
dimethylamino: CCCCCCN(C)C | CCC[CH]CCN(C)C + [H] | 4.296
bromo: CCCCCCBr | CCC[CH]CCBr + [H] | 4.299
chloro: CCCCCCCl | CCC[CH]CCCl + [H] | 4.299
acetoxy: CCCCCCOC(C)=O | CCC[CH]CCOC(C)=O + [H] | 4.309

**Imine formation with methylamine with CN**

substituent: molecule | product | reaction enthalpy (eV)
dihydroxyboryl: O=CB(O)O | CN=CB(O)O + O | -0.495
carboxy: O=CC(=O)O | CN=CC(=O)O + O | -0.460
formyl: O=CC=O (glyoxal) | CN=CC=O + O | -0.446
trimethylsilyl: C[Si](C)(C)C=O | CN=C[Si](C)(C)C + O | -0.425
difluoromethyl: O=CC(F)F | CN=CC(F)F + O | -0.409
trifluoromethyl: O=CC(F)(F)F | CN=CC(F)(F)F + O | -0.407
methoxycarbonyl: COC(=O)C=O | CN=CC(=O)OC + O | -0.373
ethynyl: C#CC=O (formylacetylene) | C#CC=NC + O | -0.335
4-pyridyl: O=Cc1ccncc1 | CN=Cc1ccncc1 + O | -0.286
carboxymethyl: O=CCC(=O)O | CN=CCC(=O)O + O | -0.280
fluoromethyl: O=CCF | CN=CCF + O | -0.264
dimethylphosphino: CP(C)C=O | CN=CP(C)C + O | -0.261
2-hydroxyethyl: O=CCCO | CN=CCCO + O | -0.260
vinyl: C=CC=O (acrolein) | C=CC=NC + O | -0.256
hydroxymethyl: O=CCO | CN=CCO + O | -0.251
2-furyl: O=Cc1ccco1 (2-formylfuran) | CN=Cc1ccco1 + O | -0.240
4-methylphenyl: Cc1ccc(C=O)cc1 | CN=Cc1ccc(C)cc1 + O | -0.211
4-methoxyphenyl: COc1ccc(C=O)cc1 | CN=Cc1ccc(OC)cc1 + O | -0.193
ethyl: CCC=O (propanal) | CCC=NC + O | -0.174
cyclopropyl: O=CC1CC1 (formylcyclopropane) | CN=CC1CC1 + O | -0.167

**Proton affinity**

substituent: molecule | product | proton affinity (eV)
H: CP(C)C(=O)C=O | CP(C)C(=O)C=[OH+] | 8.100
methoxycarbonyl: COC(=O)C(=O)C(=O)P(C)C | COC(=O)C(=[OH+])C(=O)P(C)C | 8.216
allyl: C=CCC(=O)C(=O)P(C)C | C=CCC(=[OH+])C(=O)P(C)C | 8.480
4-pyridyl: CP(C)C(=O)C(=O)c1ccncc1 | CP(C)C(=O)C(=[OH+])c1ccncc1 | 8.513
cyclobutyl: CP(C)C(=O)C(=O)C1CCC1 | CP(C)C(=O)C(=[OH+])C1CCC1 | 8.687
isopropenyl: C=C(C)C(=O)C(=O)P(C)C | C=C(C)C(=[OH+])C(=O)P(C)C | 8.710
4-fluorophenyl: CP(C)C(=O)C(=O)c1ccc(F)cc1 | CP(C)C(=O)C(=[OH+])c1ccc(F)cc1 | 8.772
2-thienyl: CP(C)C(=O)C(=O)c1cccs1 | CP(C)C(=O)C(=[OH+])c1cccs1 | 8.945